Calculated conformers of CN(C)[C@@H]1CC[C@@H](c2ccc(C#N)cc2)C1 (isolated molecules, atoms numbered as in the SMILES, hydrogens last, machine-learned potential, ±0.4 kJ/mol)

conformer: shape | relative energy (kJ/mol)
1: C1-N2-C4-C5 -178°; C6-C7-C8-C9 65° | 0.0
2: C1-N2-C4-C5 -177°; C6-C7-C8-C9 -18° | 3.3
3: C1-N2-C4-C5 -65°; C6-C7-C8-C9 -127° | 4.8
4: C1-N2-C4-C5 70°; C6-C7-C8-C9 55° | 6.5
5: C1-N2-C4-C5 -74°; C6-C7-C8-C9 133° | 8.2